**Calculated enthalpies of isomers of C8H14O2S (isolated molecules, 298.15 K, machine-learned potential, ±0.009 eV)**

isomer: enthalpy above the lowest of these (eV)
CS[C@H]1CCC(=O)[C@@H](CO)C1: 0.007
CS[C@H]1CCC(=O)[C@H](CO)C1: 0.000